Calculated conformers (isolated molecules, atoms numbered as in the SMILES, hydrogens last, machine-learned potential, ±0.1 kcal/mol)

**Nc1ccc(CC(=O)C2CCCC2)cc1**

{"conformer": "1", "shape": "H16-N1-C2-C3 -156°; C4-C5-C6-C7 -72°; C5-C6-C7-O8 122°; C6-C7-C9-C10 96°", "delta_e_kcal_per_mol": 0.00}
{"conformer": "2", "shape": "H16-N1-C2-C3 -28°; C4-C5-C6-C7 105°; C5-C6-C7-O8 121°; C6-C7-C9-C10 -147°", "delta_e_kcal_per_mol": 0.05}
{"conformer": "3", "shape": "H16-N1-C2-C3 27°; C4-C5-C6-C7 117°; C5-C6-C7-O8 105°; C6-C7-C9-C10 169°", "delta_e_kcal_per_mol": 0.05}
{"conformer": "4", "shape": "H16-N1-C2-C3 156°; C4-C5-C6-C7 -105°; C5-C6-C7-O8 -117°; C6-C7-C9-C10 141°", "delta_e_kcal_per_mol": 0.19}
{"conformer": "5", "shape": "H16-N1-C2-C3 156°; C4-C5-C6-C7 109°; C5-C6-C7-O8 124°; C6-C7-C9-C10 174°", "delta_e_kcal_per_mol": 0.65}

**NS(=O)(=O)[C@@]1(C=O)CCC[C@H]1Oc1nc[nH]n1**

{"conformer": "1", "shape": "H18-N1-S2-O3 -179°; N1-S2-C5-C6 54°; S2-C5-C6-O7 -13°; C10-C11-O12-C13 -160°; C11-O12-C13-N14 24°; hydrogen bond N1-H···O7 2.23 Å", "delta_e_kcal_per_mol": 0.00}
{"conformer": "2", "shape": "H18-N1-S2-O3 -32°; N1-S2-C5-C6 55°; S2-C5-C6-O7 -141°; C10-C11-O12-C13 -82°; C11-O12-C13-N14 -173°", "delta_e_kcal_per_mol": 0.23}
{"conformer": "3", "shape": "H18-N1-S2-O3 -19°; N1-S2-C5-C6 59°; S2-C5-C6-O7 155°; C10-C11-O12-C13 -158°; C11-O12-C13-N14 -174°", "delta_e_kcal_per_mol": 0.59}
{"conformer": "4", "shape": "H18-N1-S2-O3 21°; N1-S2-C5-C6 -169°; S2-C5-C6-O7 -130°; C10-C11-O12-C13 -144°; C11-O12-C13-N14 35°; hydrogen bond N1-H···N17 2.17 Å", "delta_e_kcal_per_mol": 0.60}
{"conformer": "5", "shape": "H18-N1-S2-O3 168°; N1-S2-C5-C6 60°; S2-C5-C6-O7 -128°; C10-C11-O12-C13 -82°; C11-O12-C13-N14 3°", "delta_e_kcal_per_mol": 1.50}

**CS(=O)(=O)[C@@H]1C[C@@H]([N+](=O)[O-])CCC1=O**

{"conformer": "1", "shape": "C1-S2-C5-C6 -166°; C6-C7-N8-O9 34°", "delta_e_kcal_per_mol": 0.00}
{"conformer": "2", "shape": "C1-S2-C5-C6 -167°; C6-C7-N8-O9 64°", "delta_e_kcal_per_mol": 1.65}
{"conformer": "3", "shape": "C1-S2-C5-C6 -172°; C6-C7-N8-O9 -168°", "delta_e_kcal_per_mol": 1.81}
{"conformer": "4", "shape": "C1-S2-C5-C6 -76°; C6-C7-N8-O9 58°", "delta_e_kcal_per_mol": 3.13}

**CS(=O)(=O)[C@@H]1C[C@H]([N+](=O)[O-])CCC1=O**

{"conformer": "1", "shape": "C1-S2-C5-C6 -166°; C6-C7-N8-O9 44°", "delta_e_kcal_per_mol": 0.00}
{"conformer": "2", "shape": "C1-S2-C5-C6 -169°; C6-C7-N8-O9 108°", "delta_e_kcal_per_mol": 0.48}
{"conformer": "3", "shape": "C1-S2-C5-C6 -178°; C6-C7-N8-O9 117°", "delta_e_kcal_per_mol": 0.65}
{"conformer": "4", "shape": "C1-S2-C5-C6 71°; C6-C7-N8-O9 -54°", "delta_e_kcal_per_mol": 0.73}
{"conformer": "5", "shape": "C1-S2-C5-C6 77°; C6-C7-N8-O9 -21°", "delta_e_kcal_per_mol": 2.23}